Effects of one substituent, computed (gas phase, 298.15 K, ±0.02 eV):

Bond dissociation enthalpy

substituent: molecule | product | bond dissociation enthalpy (eV)
2-thienyl: O=C(Cc1cccs1)NC[SiH3] | O=[C]NC[SiH3] + [CH2]c1cccs1 | 3.210
formyl: O=CCC(=O)NC[SiH3] | [CH2]C=O + O=[C]NC[SiH3] | 3.531
mercapto: O=C(CS)NC[SiH3] | O=[C]NC[SiH3] + [CH2]S | 3.562
acetoxy: CC(=O)OCC(=O)NC[SiH3] | [CH2]OC(C)=O + O=[C]NC[SiH3] | 3.755
bromo: O=C(CBr)NC[SiH3] | O=[C]NC[SiH3] + [CH2]Br | 3.772
H: CC(=O)NC[SiH3] | [CH3] + O=[C]NC[SiH3] | 3.832

Proton affinity

substituent: molecule | product | proton affinity (eV)
chloro: N#CC(N)(CCl)CCl | [NH+]#CC(N)(CCl)CCl | 8.190
H: CC(N)(C#N)CCl | CC(N)(C#[NH+])CCl | 8.259
ethyl: CCCC(N)(C#N)CCl | CCCC(N)(C#[NH+])CCl | 8.338
cyclopropyl: N#CC(N)(CCl)CC1CC1 | [NH+]#CC(N)(CCl)CC1CC1 | 8.362
propynyl: CC#CCC(N)(C#N)CCl | CC#CCC(N)(C#[NH+])CCl | 8.401
4-methylphenyl: Cc1ccc(CC(N)(C#N)CCl)cc1 | Cc1ccc(CC(N)(C#[NH+])CCl)cc1 | 8.459
methoxycarbonyl: COC(=O)CC(N)(C#N)CCl | COC(=O)CC(N)(C#[NH+])CCl | 8.512

cyano: 3-cyanopyridine (N#Cc1cccnc1) | N#Cc1ccc[nH+]c1 | 9.061
trifluoromethyl: 3-trifluoromethylpyridine (FC(F)(F)c1cccnc1) | FC(F)(F)c1ccc[nH+]c1 | 9.249
carboxy: 3-carboxypyridine (O=C(O)c1cccnc1) | O=C(O)c1ccc[nH+]c1 | 9.447
carbamoyl: 3-carbamoylpyridine (NC(=O)c1cccnc1) | NC(=O)c1ccc[nH+]c1 | 9.529
methyl: 3-methylpyridine (Cc1cccnc1) | Cc1ccc[nH+]c1 | 9.778
ethyl: 3-ethylpyridine (CCc1cccnc1) | CCc1ccc[nH+]c1 | 9.814
hydroxymethyl: 3-hydroxymethylpyridine (OCc1cccnc1) | OCc1ccc[nH+]c1 | 9.832
aminomethyl: 3-aminomethylpyridine (NCc1cccnc1) | NCc1ccc[nH+]c1 | 9.906